Reaction enthalpies from bond strengths (computed, gas phase, 298.15 K, bond dissociation enthalpies in kcal/mol, from a machine-learned potential, ±0.4 kcal/mol):

CN1CC1CO + Cl (hydrogen chloride) → CCl (chloromethane) + OCC1CN1: ΔH 3.4 kcal/mol
  broken: C-N in CN1CC1CO 79.9, Cl-H in Cl (hydrogen chloride) 103.0
  formed: C-Cl in CCl (chloromethane) 83.6, N-H in OCC1CN1 95.9